Calculated effects of one substituent (isolated molecules, 298.15 K, ±0.02 eV)

Bond dissociation enthalpy

substituent: molecule | product | bond dissociation enthalpy (eV)
ethyl: CCCC(N)CCC | CC[CH]C(N)CCC + [H] | 4.302
amino: CCCC(N)CN | CCCC(N)[CH]N + [H] | 3.983
carboxy: CCCC(N)CC(=O)O | CCCC(N)[CH]C(=O)O + [H] | 4.178
methoxycarbonyl: CCCC(N)CC(=O)OC | CCCC(N)[CH]C(=O)OC + [H] | 4.174
phenyl: CCCC(N)Cc1ccccc1 | CCCC(N)[CH]c1ccccc1 + [H] | 3.907

trifluoromethyl: O=C1NCC1C(F)(F)F | O=C1NC[C]1C(F)(F)F + [H] | 4.513
acetoxy: CC(=O)OC1CNC1=O | CC(=O)O[C]1CNC1=O + [H] | 4.230
amino: NC1CNC1=O | N[C]1CNC1=O + [H] | 3.833
methyl: CC1CNC1=O | C[C]1CNC1=O + [H] | 4.201
2-furyl: O=C1NCC1c1ccco1 | O=C1NC[C]1c1ccco1 + [H] | 3.663

Proton affinity

substituent: molecule | product | proton affinity (eV)
carboxy: O=C(NC(C(=O)O)C(=O)O)c1ccccc1 | O=C(O)C(NC(=[OH+])c1ccccc1)C(=O)O | 9.326
aminomethyl: NCC(NC(=O)c1ccccc1)C(=O)O | NCC(NC(=[OH+])c1ccccc1)C(=O)O | 9.838
vinyl: C=CC(NC(=O)c1ccccc1)C(=O)O | C=CC(NC(=[OH+])c1ccccc1)C(=O)O | 9.473
cyclopropyl: O=C(NC(C(=O)O)C1CC1)c1ccccc1 | O=C(O)C(NC(=[OH+])c1ccccc1)C1CC1 | 9.571
acetamido: CC(=O)NC(NC(=O)c1ccccc1)C(=O)O | CC(=O)NC(NC(=[OH+])c1ccccc1)C(=O)O | 9.667